Reaction enthalpies from bond strengths (calculated, isolated molecules, 298.15 K, bond dissociation enthalpies in kJ/mol, ±2 kJ/mol)

ON=Cc1cc(Cl)c[nH]1 + N -> NC=NO + Clc1cc[nH]c1
Broken: C-C in ON=Cc1cc(Cl)c[nH]1 516, N-H in N 449
Formed: C-N in NC=NO 433, C-H in Clc1cc[nH]c1 502
ΔH = 965 - 935 = 30 kJ/mol

ON=Cc1cc[nH]c1 + OO -> Oc1cc[nH]c1 + OC=NO
Broken: C-C in ON=Cc1cc[nH]c1 503, O-O in OO 210
Formed: C-O in Oc1cc[nH]c1 470, C-O in OC=NO 466
ΔH = 713 - 936 = -223 kJ/mol